Geometry and vibrations (computed, isolated molecules, Å, at the energy minimum)

**CC(=O)OC/C=C/C(=O)CCc1ccccc1, C14H16O3**

Vibrational wavenumbers, cm⁻¹: 16, 32, 47, 50, 60, 80, 90, 117, 132, 153, 194, 200, 283, 323, 326, 353, 401, 410, 468, 494, 520, 538, 574, 613, 628, 650, 712, 714, 759, 774, 784, 856, 857, 862, 921, 962, 979, 988, 989, 1005, 1009, 1015, 1019, 1029, 1050, 1066, 1073, 1099, 1129, 1167, 1175, 1199, 1215, 1233, 1262, 1271, 1283, 1315, 1329, 1334, 1354, 1369, 1380, 1399, 1418, 1479, 1487, 1488, 1490, 1492, 1500, 1533, 1632, 1654, 1693, 1725, 1796, 3053, 3066, 3067, 3073, 3104, 3124, 3144, 3145, 3164, 3164, 3174, 3180, 3182, 3194, 3203, 3204
Zero-point energy: 170.6 kcal/mol
Entropy at 298.15 K (vibrations below 60 cm^-1 counted as 60): 556.3 J/(mol K)
Rotational constants (GHz): 0.628, 0.391, 0.295

33
C14H16O3
H -1.5930 -0.2246 -0.1268
H 1.4744 -2.3225 -1.3213
H -2.0531 2.7076 -2.2491
C -0.5693 -2.4549 1.4548
C -1.8487 -0.5628 2.0255
H -0.1007 1.7082 -3.3421
H 1.4784 -2.6278 2.0231
O -1.1475 3.7097 -0.0557
H 1.8724 2.5185 -0.4156
H -1.9492 0.0410 2.9226
C 2.4799 -0.8079 -0.1730
H 0.0737 -0.7177 -2.5561
C 1.7913 1.4582 -0.6179
H 3.2938 0.9159 0.8131
H 0.3964 2.9877 -2.2393
C -1.6731 0.2961 0.8174
C -1.4325 2.0132 -1.6831
C 1.5691 -1.2641 -1.1210
H -1.6442 2.1343 1.8478
C 2.5880 0.5548 0.0782
C 0.7784 -0.3573 -1.8165
O -1.3482 -2.7126 0.5724
C -1.5998 1.6285 0.8898
O -0.6892 -1.3833 2.2608
C -0.0212 1.9824 -2.2897
C 0.6272 -3.2743 1.8298
H 3.1063 -1.5094 0.3604
H -1.8868 1.0259 -1.7397
C 0.8807 1.0135 -1.5751
H -2.7168 -1.2107 1.9103
H 0.4039 -3.8229 2.7437
C -1.3883 2.5333 -0.2610
H 0.8476 -3.9762 1.0332

**CC(=O)OC/C=C\C(=O)CCc1ccccc1, C14H16O3**

Vibrational wavenumbers, cm⁻¹: 20, 28, 39, 48, 63, 65, 85, 91, 115, 163, 190, 275, 297, 324, 352, 356, 389, 412, 439, 496, 515, 562, 611, 626, 630, 650, 708, 714, 764, 772, 789, 845, 863, 867, 910, 944, 976, 978, 989, 1002, 1009, 1017, 1019, 1042, 1048, 1068, 1073, 1085, 1100, 1132, 1171, 1193, 1199, 1230, 1235, 1252, 1273, 1300, 1328, 1344, 1364, 1369, 1375, 1412, 1446, 1466, 1481, 1485, 1488, 1488, 1497, 1532, 1632, 1653, 1664, 1733, 1794, 3049, 3052, 3067, 3094, 3099, 3117, 3143, 3149, 3161, 3162, 3177, 3182, 3184, 3189, 3198, 3210
Zero-point energy: 170.4 kcal/mol
Entropy at 298.15 K (vibrations below 60 cm^-1 counted as 60): 558.8 J/(mol K)
Rotational constants (GHz): 0.644, 0.345, 0.251

33
C14H16O3
C 0.7804 -0.7778 1.2653
C -1.5795 4.4011 0.8603
H 2.7953 -3.0204 -0.2675
H -1.1771 4.5829 1.8502
O -2.2162 2.6449 -0.5596
H -1.1134 -3.6842 -1.3413
H 3.7555 0.8454 1.3048
O -2.3778 -1.5233 -0.9538
C 0.1398 -3.0128 0.2876
C -0.4700 -0.3735 -1.7284
C -2.2323 1.2523 -0.9226
C 2.4879 -2.1078 0.2292
C -1.5454 2.9307 0.5710
C 3.0315 0.0655 1.1153
H -2.4494 0.6407 -0.0521
C 1.1568 -1.9544 0.6202
H -0.9791 4.9248 0.1183
H -2.5974 4.7744 0.7856
C 1.7087 0.2290 1.5092
H -3.0562 1.1557 -1.6255
H 0.3933 -2.8958 -1.8586
O -0.9883 2.0995 1.2427
H -0.3258 1.7035 -1.8917
H -0.6899 -2.9698 0.9941
H -0.2500 -0.6311 1.5634
H 1.3847 1.1398 1.9915
C -0.4253 -2.8652 -1.1380
C -1.1999 -1.5735 -1.2684
H 0.5930 -4.0009 0.3741
C -0.9340 0.8707 -1.5575
C 3.4210 -1.1077 0.4753
H 0.5094 -0.5188 -2.1643
H 4.4496 -1.2441 0.1712

**C=C[C@H]1CSC[C@](Oc2c[nH]nc2C(F)F)(C(=O)OCCO)C1, C14H18F2N2O4S**

Vibrational wavenumbers, cm⁻¹: 22, 34, 47, 54, 57, 65, 76, 97, 104, 121, 137, 149, 167, 181, 188, 201, 246, 267, 279, 292, 314, 345, 368, 372, 385, 406, 433, 453, 476, 488, 501, 529, 534, 580, 586, 592, 659, 672, 737, 762, 767, 792, 799, 810, 812, 828, 849, 856, 878, 925, 935, 946, 953, 957, 1003, 1024, 1033, 1044, 1066, 1078, 1093, 1102, 1110, 1120, 1123, 1137, 1169, 1187, 1227, 1246, 1247, 1251, 1254, 1276, 1292, 1312, 1315, 1332, 1334, 1354, 1376, 1379, 1383, 1397, 1401, 1413, 1432, 1458, 1465, 1467, 1472, 1485, 1490, 1501, 1502, 1551, 1614, 1690, 1780, 3013, 3035, 3040, 3051, 3052, 3074, 3089, 3107, 3112, 3121, 3140, 3142, 3143, 3155, 3240, 3278, 3683, 3770
Zero-point energy: 202.0 kcal/mol
Entropy at 298.15 K (vibrations below 60 cm^-1 counted as 60): 660.0 J/(mol K)
Rotational constants (GHz): 0.347, 0.174, 0.168

41
C14H18F2N2O4S
C -1.3202 1.3295 5.0147
C -0.1927 0.6727 -0.4611
C 1.7607 0.0227 1.0018
C 0.0376 -2.4465 -2.1017
O -1.2888 1.1767 -0.4626
H -2.0683 1.4512 -2.2654
O 0.7204 0.8472 -1.4122
C -0.5714 1.3745 -3.4754
H 2.3973 -0.0337 0.1227
S 1.9487 1.6945 1.6470
C -1.5722 1.0917 3.7280
C 0.4349 1.8321 -2.4359
H 2.0934 -0.7082 1.7410
C -0.5867 1.1572 2.5952
O -1.9040 1.7096 -3.1790
H -1.6077 -0.4260 1.5394
H -1.6514 -2.7463 -3.3785
C 0.8152 1.5380 3.0435
C -1.4254 -2.4709 -2.3506
H -2.5800 0.8153 3.4352
H -0.3384 1.6083 5.3712
C 2.0643 -2.2939 -1.2306
C -0.5950 -0.1888 1.8623
C 0.7373 -2.0586 -0.9401
N 0.8668 -2.8750 -3.0472
H 0.8171 2.5111 3.5337
H 0.0956 2.7480 -1.9540
H 2.8813 -3.0420 -3.0375
H -0.9370 1.9199 1.8946
F -2.0398 -3.3517 -1.5197
H -2.1047 1.2525 5.7531
H 1.2157 0.8033 3.7454
H 2.9619 -2.1749 -0.6521
N 2.0811 -2.7668 -2.4996
H -0.4444 0.2985 -3.6359
O 0.1591 -1.6453 0.2207
F -1.9716 -1.2512 -2.0940
H -0.2721 -0.9766 2.5475
H -0.3338 1.8803 -4.4112
C 0.3110 -0.2710 0.6433
H 1.4062 1.9925 -2.8958

**C=C(C)CC(=O)Br, C5H7BrO**

Vibrational wavenumbers, cm⁻¹: 44, 82, 153, 189, 217, 356, 371, 434, 461, 478, 682, 773, 848, 918, 930, 953, 1010, 1048, 1076, 1211, 1302, 1349, 1419, 1440, 1460, 1491, 1506, 1710, 1863, 3033, 3047, 3100, 3102, 3135, 3146, 3236
Zero-point energy: 68.0 kcal/mol
Entropy at 298.15 K (vibrations below 60 cm^-1 counted as 60): 383.4 J/(mol K)
Rotational constants (GHz): 4.549, 0.751, 0.713

14
C5H7BrO
C -0.0677 -0.1331 0.6162
H -0.2290 0.3481 2.6597
C 0.5535 0.7591 -1.6484
H 1.4571 0.5182 1.9209
Br 1.7651 0.5286 -3.1896
H 0.7615 -1.2385 -1.0458
H -1.5937 -1.5314 0.0671
H -1.9512 0.1359 -0.3674
C 0.8434 -0.2570 -0.5718
C 0.4132 0.2653 1.7942
H 1.8909 -0.1327 -0.2964
O -0.2604 1.6126 -1.6578
C -1.5051 -0.4956 0.4011
H -2.0776 -0.3795 1.3181

**C1CC(CC[C@H]2CNCO[C@H]3CC[C@H]23)C1, C13H23NO**

Vibrational wavenumbers, cm⁻¹: 29, 33, 63, 80, 134, 154, 171, 203, 212, 222, 293, 329, 346, 380, 406, 432, 474, 509, 539, 574, 629, 663, 672, 766, 773, 791, 803, 836, 877, 907, 920, 930, 937, 950, 956, 965, 988, 998, 1007, 1023, 1059, 1068, 1090, 1097, 1126, 1131, 1138, 1160, 1169, 1193, 1198, 1210, 1215, 1223, 1235, 1247, 1257, 1262, 1262, 1264, 1270, 1276, 1288, 1292, 1306, 1317, 1334, 1351, 1362, 1379, 1388, 1395, 1409, 1419, 1434, 1480, 1483, 1489, 1490, 1492, 1499, 1504, 1507, 1512, 1518, 2966, 2994, 3002, 3011, 3012, 3029, 3030, 3035, 3042, 3044, 3052, 3062, 3062, 3067, 3076, 3082, 3109, 3112, 3124, 3126, 3130, 3142, 3567
Zero-point energy: 218.2 kcal/mol
Entropy at 298.15 K (vibrations below 60 cm^-1 counted as 60): 501.8 J/(mol K)
Rotational constants (GHz): 1.280, 0.255, 0.230

38
C13H23NO
H -2.3906 -0.5566 -2.7285
C -1.2364 0.4750 2.7767
C -1.4447 -0.0786 -2.9687
C -0.6144 -0.6630 -4.1408
H -2.1143 -0.4234 5.1222
C 0.6358 -0.3385 -3.3205
C -1.1127 -0.0958 4.8480
H -1.5864 -0.2074 0.1591
H -0.1784 1.5317 -1.0688
H 0.9821 0.6839 -3.5310
C -0.2298 -0.3647 -2.0555
H 0.4330 -0.7583 3.4483
H -0.9499 1.9500 1.2456
C -0.5417 0.0178 0.3965
H 3.4858 -1.6532 -2.5815
H 2.0439 -1.5097 -0.6925
H 3.1873 0.0836 -2.8472
H -0.2801 -1.4129 -1.7445
O 1.7039 -1.2425 -3.3822
H -0.4605 -0.1853 5.7134
C 0.1543 0.5054 -0.8744
H 2.0936 1.3357 -1.3683
N 2.4156 -0.6716 -1.1141
H -0.7132 -0.2201 -5.1281
H -0.7367 -1.7430 -4.2039
H 1.9631 0.7962 0.2863
C 2.7517 -0.8568 -2.4931
C -0.5066 0.9998 1.5603
C -0.6561 -0.7488 3.5251
H -2.2847 0.2843 2.5310
H -0.1951 1.7746 4.1827
H -1.0389 -1.7368 3.2779
H -1.9533 1.9552 4.3441
H 0.5278 1.2168 1.8424
H -0.0916 -0.9328 0.7073
C -1.1529 1.2578 4.1060
C 1.6934 0.5387 -0.7393
H -1.6024 0.9933 -3.0897

**C[Si](C)(C[N+](=O)[O-])c1c[nH]cc1[C@H](O)c1nccs1, C11H15N3O3SSi**

Vibrational wavenumbers, cm⁻¹: 23, 27, 42, 73, 79, 89, 104, 119, 143, 168, 169, 179, 183, 190, 204, 211, 229, 260, 310, 365, 384, 432, 488, 506, 515, 527, 575, 607, 636, 642, 654, 661, 680, 699, 720, 728, 732, 743, 761, 769, 780, 794, 807, 834, 846, 857, 869, 893, 905, 919, 947, 1046, 1074, 1090, 1098, 1172, 1185, 1198, 1210, 1222, 1238, 1274, 1288, 1293, 1297, 1327, 1352, 1379, 1406, 1428, 1459, 1464, 1466, 1467, 1476, 1477, 1479, 1533, 1545, 1588, 1590, 3029, 3030, 3037, 3096, 3111, 3113, 3118, 3126, 3178, 3228, 3256, 3262, 3281, 3664, 3683
Zero-point energy: 162.1 kcal/mol
Entropy at 298.15 K (vibrations below 60 cm^-1 counted as 60): 606.2 J/(mol K)
Rotational constants (GHz): 0.563, 0.208, 0.195

34
C11H15N3O3SSi
C -0.0585 -0.4569 1.1093
C -0.2238 -3.4116 1.6975
C -0.6578 1.1559 -0.8420
C 1.0556 -2.4913 -0.8935
O 2.5471 -0.7141 -0.9006
H -1.9597 -1.5216 -1.3995
C -1.9331 -2.2548 -0.5937
N -1.0956 3.5982 -0.6211
H 0.8949 1.4680 3.4774
H -0.9610 -3.2424 2.4830
S 0.5136 3.0512 -2.5413
H 0.8052 -2.1004 -1.8744
H 0.6695 -0.9955 3.1508
N 2.3043 -1.8377 -0.4634
H 0.9286 0.2177 -1.4971
C 0.1199 4.6920 -2.2578
H 0.7692 -3.4101 2.1492
C 0.4173 -0.2734 2.3935
N 0.5587 1.0611 2.6253
H 0.2089 2.8412 1.4896
H -2.7920 -2.0882 0.0572
C -0.7449 4.7885 -1.2100
O 0.0097 0.3308 -1.7843
C -0.1941 0.8645 0.5541
H -1.1603 5.7081 -0.8297
O 3.0050 -2.4204 0.3478
C 0.1925 1.7671 1.5106
H -2.0349 -3.2482 -1.0340
H 0.5216 5.4842 -2.8652
H -1.7190 0.9113 -0.9377
H -0.3971 -4.4056 1.2828
Si -0.3463 -2.1155 0.3653
H 1.2578 -3.5587 -0.9293
C -0.5012 2.6065 -1.2189